Heats of reaction (calculated, isolated molecules, 298.15 K, ±3 kJ/mol)

| reaction | type | ΔH (kJ/mol) |
| --- | --- | --- |
| CCc1ccnc(C(C)C)n1 + methane, C = ethane, CC + CCc1ccnc(CC)n1 | exchange of groups with methane | 17.7 |
| CCc1ccnc(C(C)C)n1 + chlorine, ClCl = CCc1cc(Cl)nc(C(C)C)n1 + hydrogen chloride, Cl | chlorination of the aromatic ring | -131.8 |
| CCc1ccnc(C(C)C)n1 + nitric acid, O[N+](=O)[O-] = CCc1nc(C(C)C)ncc1[N+](=O)[O-] + water, O | nitration of the aromatic ring with nitric acid | -107.1 |
| CCc1ccnc(C(C)C)n1 + chlorine, ClCl = CC(C)c1nccc(C(C)Cl)n1 + hydrogen chloride, Cl | chlorination of a saturated carbon | -123.2 |
| CCc1ccnc(C(C)C)n1 + chlorine, ClCl = CC(C)c1nccc(CCCl)n1 + hydrogen chloride, Cl | chlorination of a saturated carbon | -120.3 |
| CCc1ccnc(C(C)C)n1 + chlorine, ClCl = CCc1nc(C(C)C)ncc1Cl + hydrogen chloride, Cl | chlorination of the aromatic ring | -117.7 |
| CCc1ccnc(C(C)C)n1 + nitric acid, O[N+](=O)[O-] = CCc1cc([N+](=O)[O-])nc(C(C)C)n1 + water, O | nitration of the aromatic ring with nitric acid | -117.2 |